Conformers of CP(C)c1ccc2cnoc2c1, computed (isolated molecules, atoms numbered as in the SMILES, hydrogens last, from a machine-learned potential, ±0.1 kcal/mol):

| conformer | shape | energy above the lowest (kcal/mol) |
| --- | --- | --- |
| 1 | C1-P2-C4-C5 172° | 0.00 |
| 2 | C1-P2-C4-C5 51° | 0.23 |
| 3 | C1-P2-C4-C5 129° | 0.44 |